Electron affinities of radicals (calculated, gas phase, 298.15 K, from a machine-learned potential, ±0.5 kcal/mol):

| radical | anion | electron affinity (kcal/mol) |
| --- | --- | --- |
| CC(=O)NC1CCCC(C[NH])O1 | CC(=O)NC1CCCC(C[NH-])O1 | 29.9 |
| [CH2]C(=O)NC1CCCC(CN)O1 | [CH2-]C(=O)NC1CCCC(CN)O1 | 41.7 |
| CC(=O)[N]C1CCCC(CN)O1 | CC(=O)[N-]C1CCCC(CN)O1 | 69.3 |